# Interaction energies (calculated, isolated molecules, molecules kept rigid in the shapes that they have in contact, zero with the same shapes far apart, ±0.1 kcal/mol)

## C[C@@H](N)CC#N and Nc1ccccc1 (aniline), N···N

distance (Å): interaction energy (kcal/mol)
2.82: -4.9
3.02: -6.5
3.22: -6.9
3.42: -6.6
3.62: -6.1
3.92: -5.2
4.22: -4.2
4.72: -3.0
5.22: -2.1
6.22: -1.1
7.22: -0.6
9.22: -0.2

## CCSC(C)=O and c1ccccc1 (benzene), S···C

3.52: -2.3
3.72: -4.0
3.92: -4.4
4.12: -4.2
4.32: -3.7
4.62: -2.9
4.92: -2.2
5.42: -1.3
5.92: -0.8
6.92: -0.3
7.92: -0.2
9.92: 0.0